Isomers, calculated (gas phase, 298.15 K):

C11H13NS (±0.6 kcal/mol)

isomer: ΔH relative to the lowest isomer listed (kcal/mol)
CC(C)c1cc2cccc(S)c2[nH]1: 0.0
CCc1cc2cccc(SC)c2[nH]1: 2.5
CC(C)c1cccc2cc(S)[nH]c12: 3.2
CCc1cccc2cc(SC)[nH]c12: 4.7
CCc1ccc2c(SC)c[nH]c2c1: 5.5
CCc1c[nH]c2cc(SC)ccc12: 6.1
Cc1ccc(CSCCC#N)cc1: 13.0
CCCSCc1ccc(C#N)cc1: 13.7

C9H15BrN6O2S (±0.3 kcal/mol)

C[C@H]1[C@H](NC(=O)Nc2nnn[nH]2)[C@H](O)CC[C@@]1(S)Br: 0.0
C[C@H]1[C@H](NC(=O)Nc2nnn[nH]2)[C@@H](O)CC[C@]1(S)Br: 1.5
C[C@H]1[C@H](NC(=O)Nc2nnn[nH]2)[C@H](O)CC[C@]1(S)Br: 3.1
C[C@H]1[C@@H](NC(=O)Nc2nnn[nH]2)[C@H](O)CC[C@]1(S)Br: 3.9

C17H24N2O2S (±0.9 kcal/mol)

C=C(NS(=O)(=O)[C@H]1CCC[C@H]2CCCC[C@@H]21)c1ccccn1: 0.0
CS[C@]1(C(=O)OC2CCCC2)CC[C@@H](Cc2ccnnc2)C1: 16.7
O=C[C@](O)(c1cnccc1S)[C@]12CCCC[C@H]1CCCCN2: 17.5
O=S(=O)(N[C@H]1CCCC[C@@H]2CCN[C@H]21)c1ccc2c(c1)CC2: 30.9

C7H13N (±0.4 kcal/mol)

C1C[C@H]2CNC[C@H]2C1: 0.0
C=C[C@]1(C)CCCN1: 13.8
C[C@]12CNCC[C@H]1C2: 18.0
C1CC[C@H]2N[C@H]2CC1: 18.2
C=C[C@H]1CCN(C)C1: 20.2
C1C[C@H](C2CC2)CN1: 24.1
CN1CC[C@H]2C[C@H]2C1: 24.2
C1CCN(C2CC2)C1: 25.8